## Conformers, calculated (gas phase, atoms numbered as in the SMILES, hydrogens last, from a machine-learned potential, ±0.1 kcal/mol)

### CN(C)N1CCN(Br)CC1

conformer: shape | relative energy (kcal/mol)
- 1: C1-N2-N4-C5 151°; N2 on N4 equatorial; Br8 on N7 equatorial | 0.00
- 2: C1-N2-N4-C5 83°; N2 on N4 equatorial; Br8 on N7 axial | 1.21
- 3: C1-N2-N4-C5 65°; N2 on N4 equatorial; Br8 on N7 equatorial | 3.71
- 4: C1-N2-N4-C5 64°; N2 on N4 equatorial; Br8 on N7 axial | 5.14

### O=C(O)C[C@H]1C(=O)NC(=O)[C@H]1Oc1ccccc1

- 1: O1-C2-O3-H19 0°; O1-C2-C4-C5 -15°; C2-C4-C5-C6 -179°; C9-C11-O12-C13 -96°; C11-O12-C13-C14 -155° | 0.00
- 2: O1-C2-O3-H19 0°; O1-C2-C4-C5 -6°; C2-C4-C5-C6 176°; C9-C11-O12-C13 -90°; C11-O12-C13-C14 -64° | 0.92
- 3: O1-C2-O3-H19 0°; O1-C2-C4-C5 21°; C2-C4-C5-C6 -61°; C9-C11-O12-C13 -97°; C11-O12-C13-C14 -151° | 0.96
- 4: O1-C2-O3-H19 0°; O1-C2-C4-C5 19°; C2-C4-C5-C6 -60°; C9-C11-O12-C13 -157°; C11-O12-C13-C14 169° | 1.03